Calculated conformers (isolated molecules, atoms numbered as in the SMILES, hydrogens last, ±0.4 kJ/mol)

CO[C@@H]1[N@](C)[C@@]1(CCN(N)CN)N(C)C

conformer  shape                                                                                         relative energy (kJ/mol)
1          C1-O2-C3-N4 -89°; N4-C6-C7-C8 -168°; C6-C7-C8-N9 56°; C7-C8-N9-N10 -162°; C8-N9-N10-H27 -40°  0.00
2          C1-O2-C3-N4 -90°; N4-C6-C7-C8 -179°; C6-C7-C8-N9 80°; C7-C8-N9-N10 -66°; C8-N9-N10-H27 -28°   0.79
3          C1-O2-C3-N4 176°; N4-C6-C7-C8 -167°; C6-C7-C8-N9 179°; C7-C8-N9-N10 -69°; C8-N9-N10-H27 -33°  5.50
4          C1-O2-C3-N4 161°; N4-C6-C7-C8 -177°; C6-C7-C8-N9 173°; C7-C8-N9-N10 -71°; C8-N9-N10-H27 -85°  7.72
5          C1-O2-C3-N4 -91°; N4-C6-C7-C8 78°; C6-C7-C8-N9 180°; C7-C8-N9-N10 -70°; C8-N9-N10-H27 -32°    10.45

Cc1nn(C(N)=O)c(C(N)=O)c1CN

conformer  shape                                                                                                                                                           relative energy (kJ/mol)
1          N3-N4-C5-N6 7°; N4-C5-N6-H18 -6°; N4-C8-C9-N10 -27°; C8-C9-N10-H20 20°; C8-C12-C13-N14 87°; hydrogen bond N10-H···O7 1.77 Å                                     0.00
2          N3-N4-C5-N6 3°; N4-C5-N6-H18 -3°; N4-C8-C9-N10 -21°; C8-C9-N10-H20 176°; C8-C12-C13-N14 77°; hydrogen bond N10-H···O7 1.76 Å; hydrogen bond N14-H···O11 2.24 Å  1.23

CC(=O)CC(=S)c1ccc(C)cc1

conformer  shape                                                  relative energy (kJ/mol)
1          C1-C2-C4-C5 54°; C2-C4-C5-S6 -104°; C4-C5-C7-C8 -2°    0.00
2          C1-C2-C4-C5 -48°; C2-C4-C5-S6 107°; C4-C5-C7-C8 -180°  0.18
3          C1-C2-C4-C5 -62°; C2-C4-C5-S6 104°; C4-C5-C7-C8 3°     0.53
4          C1-C2-C4-C5 79°; C2-C4-C5-S6 -94°; C4-C5-C7-C8 167°    0.64
5          C1-C2-C4-C5 178°; C2-C4-C5-S6 105°; C4-C5-C7-C8 1°     7.81